Computed effects of one substituent (gas phase, 298.15 K, ±0.6 kcal/mol):

Bond dissociation enthalpy

substituent,molecule,product,bond dissociation enthalpy (kcal/mol)
tert-butyl,CC(C)(C)c1cncc(Cc2ccccc2)c1,CC(C)(C)c1[c]c(Cc2ccccc2)cnc1 + [H],111.1
acetamido,CC(=O)Nc1cncc(Cc2ccccc2)c1,CC(=O)Nc1[c]c(Cc2ccccc2)cnc1 + [H],112.3
hydroxymethyl,OCc1cncc(Cc2ccccc2)c1,OCc1[c]c(Cc2ccccc2)cnc1 + [H],112.7
hydroxy,Oc1cncc(Cc2ccccc2)c1,Oc1[c]c(Cc2ccccc2)cnc1 + [H],113.3
formyl,O=Cc1cncc(Cc2ccccc2)c1,O=Cc1[c]c(Cc2ccccc2)cnc1 + [H],113.4
carboxy,O=C(O)c1cncc(Cc2ccccc2)c1,O=C(O)c1[c]c(Cc2ccccc2)cnc1 + [H],113.6
methylsulfonyl,CS(=O)(=O)c1cncc(Cc2ccccc2)c1,CS(=O)(=O)c1[c]c(Cc2ccccc2)cnc1 + [H],113.8
chloro,Clc1cncc(Cc2ccccc2)c1,Clc1[c]c(Cc2ccccc2)cnc1 + [H],114.1

Proton affinity

substituent,molecule,product,proton affinity (kcal/mol)
nitro,O=C(OC[N+](=O)[O-])C(O)CO,O=C([OH+]C[N+](=O)[O-])C(O)CO,173.2
methyl,CCOC(=O)C(O)CO,CC[OH+]C(=O)C(O)CO,188.0
tert-butyl,CC(C)(C)COC(=O)C(O)CO,CC(C)(C)C[OH+]C(=O)C(O)CO,189.9
methylthio,CSCOC(=O)C(O)CO,CSC[OH+]C(=O)C(O)CO,190.6
cyclopropyl,O=C(OCC1CC1)C(O)CO,O=C([OH+]CC1CC1)C(O)CO,191.1
isopropyl,CC(C)COC(=O)C(O)CO,CC(C)C[OH+]C(=O)C(O)CO,191.4
phenyl,O=C(OCc1ccccc1)C(O)CO,O=C([OH+]Cc1ccccc1)C(O)CO,192.7
benzyl,O=C(OCCc1ccccc1)C(O)CO,O=C([OH+]CCc1ccccc1)C(O)CO,192.9